Proton affinities (computed, gas phase, 298.15 K, machine-learned potential, ±0.02 eV)

CCCCc1cccc(NC(C)=O)c1

ion formed: atom; proton affinity (eV)
- CCCCc1cccc(NC(C)=[OH+])c1: O; 9.277

CCCCc1cccc(O)c1

- CCCCc1cccc([OH2+])c1: O; 7.845

CCCCc1cccc(OC(C)=O)c1

- CCCCc1cccc([OH+]C(C)=O)c1: O; 7.975

CCCc1cccc(C(=O)OC)c1

- CCCc1cccc(C(=[OH+])OC)c1: O; 8.890